Calculated conformers (isolated molecules, atoms numbered as in the SMILES, hydrogens last, ±0.1 kcal/mol):

CS[C@H](Cl)CCC(C)=O

conformer	shape	ΔE (kcal/mol)
1	C1-S2-C3-Cl4 -66°; S2-C3-C5-C6 -180°; C3-C5-C6-C7 65°; C5-C6-C7-C8 -176°	0.00
2	C1-S2-C3-Cl4 61°; S2-C3-C5-C6 -58°; C3-C5-C6-C7 87°; C5-C6-C7-C8 -148°	0.25
3	C1-S2-C3-Cl4 -66°; S2-C3-C5-C6 -57°; C3-C5-C6-C7 -60°; C5-C6-C7-C8 169°	0.39
4	C1-S2-C3-Cl4 -66°; S2-C3-C5-C6 -58°; C3-C5-C6-C7 -62°; C5-C6-C7-C8 174°	0.44
5	C1-S2-C3-Cl4 67°; S2-C3-C5-C6 -53°; C3-C5-C6-C7 -63°; C5-C6-C7-C8 172°	0.71

C/N=C(/Cc1ccc([N+](=O)[O-])cc1)N(C)C

conformer	shape	ΔE (kcal/mol)
1	N2-C3-C4-C5 -111°; C3-C4-C5-C6 -133°; C7-C8-N9-O10 179°; N2-C3-N14-C15 61°	0.00
2	N2-C3-C4-C5 113°; C3-C4-C5-C6 -46°; C7-C8-N9-O10 -180°; N2-C3-N14-C15 160°	0.01
3	N2-C3-C4-C5 -91°; C3-C4-C5-C6 -136°; C7-C8-N9-O10 180°; N2-C3-N14-C15 164°	0.75